Computed conformers (isolated molecules, atoms numbered as in the SMILES, hydrogens last, ±0.4 kJ/mol):

COB(O)c1cncnc1CNCO

conformer: shape | ΔE (kJ/mol)
- 1: C1-O2-B3-O4 1°; O2-B3-O4-H18 -175°; O2-B3-C5-C6 24°; N9-C10-C11-N12 114°; C10-C11-N12-C13 -177°; hydrogen bond O4-H···N12 1.77 Å | 0.0
- 2: C1-O2-B3-O4 -7°; O2-B3-O4-H18 -179°; O2-B3-C5-C6 114°; N9-C10-C11-N12 142°; C10-C11-N12-C13 156° | 19.7
- 3: C1-O2-B3-O4 1°; O2-B3-O4-H18 -4°; O2-B3-C5-C6 -25°; N9-C10-C11-N12 96°; C10-C11-N12-C13 -58°; hydrogen bond O14-H···N9 2.23 Å | 21.8
- 4: C1-O2-B3-O4 1°; O2-B3-O4-H18 1°; O2-B3-C5-C6 12°; N9-C10-C11-N12 100°; C10-C11-N12-C13 -175° | 36.0

NC(=O)C=C=O

- 1: H7-N1-C2-O3 165°; N1-C2-C4-C5 -180° | 0.0
- 2: H7-N1-C2-O3 -10°; N1-C2-C4-C5 11° | 4.7

C#C[C@@H](C(C)=O)c1ccc(S(=O)(=O)c2cncnc2)cn1

- 1: C2-C3-C4-C5 -147°; C2-C3-C7-C8 -31°; C9-C10-S11-O12 -159°; C10-S11-C14-C15 87° | 0.0
- 2: C2-C3-C4-C5 36°; C2-C3-C7-C8 135°; C9-C10-S11-O12 22°; C10-S11-C14-C15 -90° | 1.9
- 3: C2-C3-C4-C5 32°; C2-C3-C7-C8 130°; C9-C10-S11-O12 -24°; C10-S11-C14-C15 89° | 1.9

O=[N+]([O-])[C@@H]1C[C@@H]1/C=C/C1CCC1

- 1: O1-N2-C4-C5 16°; C5-C6-C7-C8 151°; C7-C8-C9-C10 127° | 0.0
- 2: O1-N2-C4-C5 -175°; C5-C6-C7-C8 13°; C7-C8-C9-C10 124° | 4.8
- 3: O1-N2-C4-C5 -176°; C5-C6-C7-C8 17°; C7-C8-C9-C10 10° | 5.3
- 4: O1-N2-C4-C5 -173°; C5-C6-C7-C8 -124°; C7-C8-C9-C10 -124° | 8.3

O=C(CCO)CS[C@@H]1[C@@H](Br)[C@@H]2C[C@H](OCc3ccco3)NCC[C@H]21

- 1: O1-C2-C3-C4 80°; C2-C3-C4-O5 63°; C3-C4-O5-H29 77°; O1-C2-C6-S7 107°; C2-C6-S7-C8 -64° | 0.0
- 2: O1-C2-C3-C4 143°; C2-C3-C4-O5 -51°; C3-C4-O5-H29 -66°; O1-C2-C6-S7 111°; C2-C6-S7-C8 -65° | 1.8
- 3: O1-C2-C3-C4 -2°; C2-C3-C4-O5 63°; C3-C4-O5-H29 -67°; O1-C2-C6-S7 123°; C2-C6-S7-C8 -176°; hydrogen bond O5-H···O1 2.18 Å | 3.3
- 4: O1-C2-C3-C4 3°; C2-C3-C4-O5 -64°; C3-C4-O5-H29 67°; O1-C2-C6-S7 -10°; C2-C6-S7-C8 -59°; hydrogen bond O5-H···O1 2.19 Å | 4.6
- 5: O1-C2-C3-C4 0°; C2-C3-C4-O5 -63°; C3-C4-O5-H29 68°; O1-C2-C6-S7 -10°; C2-C6-S7-C8 -60°; hydrogen bond O5-H···O1 2.19 Å | 5.8

O=C(CCO)CS[C@@H]1[C@@H](Br)[C@H]2C[C@@H](OCc3ccco3)NCC[C@H]21

- 1: O1-C2-C3-C4 -5°; C2-C3-C4-O5 64°; C3-C4-O5-H29 -67°; O1-C2-C6-S7 14°; C2-C6-S7-C8 79°; hydrogen bond O5-H···O1 2.17 Å | 0.0
- 2: O1-C2-C3-C4 -11°; C2-C3-C4-O5 65°; C3-C4-O5-H29 -64°; O1-C2-C6-S7 96°; C2-C6-S7-C8 -73°; hydrogen bond O5-H···O1 2.14 Å | 13.9
- 3: O1-C2-C3-C4 4°; C2-C3-C4-O5 -64°; C3-C4-O5-H29 68°; O1-C2-C6-S7 3°; C2-C6-S7-C8 179°; hydrogen bond O5-H···O1 2.19 Å | 18.8
- 4: O1-C2-C3-C4 -2°; C2-C3-C4-O5 63°; C3-C4-O5-H29 -68°; O1-C2-C6-S7 113°; C2-C6-S7-C8 95°; hydrogen bond O5-H···O1 2.19 Å | 20.9
- 5: O1-C2-C3-C4 -10°; C2-C3-C4-O5 178°; C3-C4-O5-H29 179°; O1-C2-C6-S7 106°; C2-C6-S7-C8 -64° | 24.5